## Conformers (computed, isolated molecules, atoms numbered as in the SMILES, hydrogens last, machine-learned potential, ±0.1 kcal/mol)

### N=C(N)COC(F)(F)F

conformer: shape | energy above the lowest (kcal/mol)
1: N1-C2-N3-H11 -14°; N1-C2-C4-O5 151°; C2-C4-O5-C6 170°; C4-O5-C6-F7 179° | 0.00
2: N1-C2-N3-H11 -159°; N1-C2-C4-O5 149°; C2-C4-O5-C6 172°; C4-O5-C6-F7 179° | 0.09
3: N1-C2-N3-H11 19°; N1-C2-C4-O5 -151°; C2-C4-O5-C6 90°; C4-O5-C6-F7 -176° | 0.33
4: N1-C2-N3-H11 149°; N1-C2-C4-O5 -7°; C2-C4-O5-C6 179°; C4-O5-C6-F7 60° | 0.41

### N=C(N)Cc1ccco1

1: N1-C2-N3-H11 155°; N1-C2-C4-C5 -122°; C2-C4-C5-C6 104° | 0.00
2: N1-C2-N3-H11 159°; N1-C2-C4-C5 -124°; C2-C4-C5-C6 102° | 0.46
3: N1-C2-N3-H11 -175°; N1-C2-C4-C5 -137°; C2-C4-C5-C6 101° | 0.57
4: N1-C2-N3-H11 14°; N1-C2-C4-C5 136°; C2-C4-C5-C6 -100° | 1.08

### CCCC(=N)O

1: C1-C2-C3-C4 -179°; C2-C3-C4-N5 -116°; C3-C4-O6-H15 -179° | 0.00
2: C1-C2-C3-C4 61°; C2-C3-C4-N5 77°; C3-C4-O6-H15 178° | 0.71
3: C1-C2-C3-C4 -62°; C2-C3-C4-N5 120°; C3-C4-O6-H15 179° | 3.05
4: C1-C2-C3-C4 179°; C2-C3-C4-N5 112°; C3-C4-O6-H15 179° | 3.14
5: C1-C2-C3-C4 -60°; C2-C3-C4-N5 120°; C3-C4-O6-H15 0° | 3.56